Calculated acidities (isolated molecules, 298.15 K, ±0.4 kcal/mol)

COc1cc(O)ns1

| ion formed | atom | deprotonation enthalpy (kcal/mol) |
| --- | --- | --- |
| COc1cc([O-])ns1 | O | 345.7 |

COc1cc[nH]c1

| ion formed | atom | deprotonation enthalpy (kcal/mol) |
| --- | --- | --- |
| COc1cc[n-]c1 | N | 358.3 |